## Computed conformers (isolated molecules, atoms numbered as in the SMILES, hydrogens last, ±0.4 kJ/mol)

### N#CCC(N)CC#N

{"conformer": "1", "shape": "C2-C3-C4-N5 -64°; C3-C4-N5-H12 65°; C3-C4-C6-C7 179°", "relative_energy_kj_per_mol": 0.0}
{"conformer": "2", "shape": "C2-C3-C4-N5 58°; C3-C4-N5-H12 -56°; C3-C4-C6-C7 -58°", "relative_energy_kj_per_mol": 0.0}
{"conformer": "3", "shape": "C2-C3-C4-N5 62°; C3-C4-N5-H12 -176°; C3-C4-C6-C7 62°", "relative_energy_kj_per_mol": 1.1}
{"conformer": "4", "shape": "C2-C3-C4-N5 62°; C3-C4-N5-H12 -180°; C3-C4-C6-C7 180°", "relative_energy_kj_per_mol": 1.1}
{"conformer": "5", "shape": "C2-C3-C4-N5 -61°; C3-C4-N5-H12 -178°; C3-C4-C6-C7 62°", "relative_energy_kj_per_mol": 6.5}

### O=[N+]([O-])c1cccc(Cc2ccccc2)n1

{"conformer": "1", "shape": "O1-N2-C4-C5 3°; C7-C8-C9-C10 92°; C8-C9-C10-C11 -112°", "relative_energy_kj_per_mol": 0.0}
{"conformer": "2", "shape": "O1-N2-C4-C5 1°; C7-C8-C9-C10 88°; C8-C9-C10-C11 -109°", "relative_energy_kj_per_mol": 0.1}
{"conformer": "3", "shape": "O1-N2-C4-C5 1°; C7-C8-C9-C10 12°; C8-C9-C10-C11 82°", "relative_energy_kj_per_mol": 0.3}
{"conformer": "4", "shape": "O1-N2-C4-C5 4°; C7-C8-C9-C10 70°; C8-C9-C10-C11 -110°", "relative_energy_kj_per_mol": 0.9}

### CO/C(CSC)=N/CC1CC1

{"conformer": "1", "shape": "C1-O2-C3-C4 178°; O2-C3-C4-S5 -99°; C3-C4-S5-C6 63°; C3-N7-C8-C9 177°; N7-C8-C9-C10 36°", "relative_energy_kj_per_mol": 0.0}
{"conformer": "2", "shape": "C1-O2-C3-C4 179°; O2-C3-C4-S5 -105°; C3-C4-S5-C6 57°; C3-N7-C8-C9 -111°; N7-C8-C9-C10 -79°", "relative_energy_kj_per_mol": 0.6}
{"conformer": "3", "shape": "C1-O2-C3-C4 -178°; O2-C3-C4-S5 103°; C3-C4-S5-C6 -61°; C3-N7-C8-C9 -121°; N7-C8-C9-C10 158°", "relative_energy_kj_per_mol": 1.1}
{"conformer": "4", "shape": "C1-O2-C3-C4 -178°; O2-C3-C4-S5 101°; C3-C4-S5-C6 -62°; C3-N7-C8-C9 -179°; N7-C8-C9-C10 -154°", "relative_energy_kj_per_mol": 1.6}
{"conformer": "5", "shape": "C1-O2-C3-C4 178°; O2-C3-C4-S5 -98°; C3-C4-S5-C6 61°; C3-N7-C8-C9 97°; N7-C8-C9-C10 149°", "relative_energy_kj_per_mol": 2.4}